Relaxed molecules, computed positions (Å). Atoms in the order of the SMILES, hydrogens last

O=C/N=C/C=C/CO

O1: at (0.537, 1.116, 3.786)
C2: at (0.350, 1.936, 2.921)
N3: at (-0.176, 1.651, 1.650)
C4: at (0.314, 0.628, 1.055)
C5: at (-0.187, 0.180, -0.228)
C6: at (0.340, -0.889, -0.837)
C7: at (-0.126, -1.442, -2.146)
O8: at (-1.238, -0.772, -2.694)
H9: at (0.531, 3.006, 3.075)
H10: at (1.134, 0.061, 1.502)
H11: at (-0.995, 0.744, -0.674)
H12: at (1.161, -1.419, -0.365)
H13: at (0.675, -1.352, -2.879)
H14: at (-0.324, -2.513, -2.028)
H15: at (-1.999, -0.938, -2.135)

Bonds of each atom but hydrogen, with their lengths:
O1: C2 1.206
C2: O1 1.206, N3 1.405, H9 1.096
N3: C2 1.405, C4 1.281
C4: N3 1.281, C5 1.448, H10 1.093
C5: C4 1.448, C6 1.338, H11 1.082
C6: C5 1.338, C7 1.495, H12 1.085
C7: C6 1.495, O8 1.409, H13 1.089, H14 1.096
O8: C7 1.409, H15 0.959

Angles: O1–C2–N3 125°, C2–N3–C4 116°, N3–C4–C5 122°, C4–C5–C6 121°, C5–C6–C7 125°, C6–C7–O8 114°

O=CC1=CCC1

O1: at (-0.650, 1.836, -2.079)
C2: at (-1.102, 0.906, -1.447)
C3: at (-0.368, 0.209, -0.398)
C4: at (-0.697, -0.820, 0.409)
C5: at (0.638, -0.818, 1.119)
C6: at (1.020, 0.376, 0.182)
H7: at (-2.123, 0.531, -1.641)
H8: at (-1.586, -1.425, 0.514)
H9: at (0.598, -0.573, 2.179)
H10: at (1.237, -1.717, 0.982)
H11: at (1.199, 1.321, 0.689)
H12: at (1.835, 0.175, -0.509)

Bonds of each atom but hydrogen, with their lengths:
O1: C2 1.212
C2: O1 1.212, C3 1.458, H7 1.105
C3: C2 1.458, C4 1.348, C6 1.514
C4: C3 1.348, C5 1.512, H8 1.080
C5: C4 1.512, C6 1.565, H9 1.089, H10 1.089
C6: C3 1.514, C5 1.565, H11 1.087, H12 1.087

Angles: O1–C2–C3 124°, C2–C3–C4 132°, C2–C3–C6 133°, C4–C3–C6 95°, C3–C4–C5 94°, C4–C5–C6 86°, C3–C6–C5 85°

C#Cc1ccc(CCO)o1

C1: at (-2.257, 3.258, -1.347)
C2: at (-1.711, 2.405, -0.690)
C3: at (-1.075, 1.418, 0.093)
C4: at (-0.680, 1.393, 1.396)
C5: at (-0.098, 0.107, 1.610)
C6: at (-0.184, -0.561, 0.429)
C7: at (0.284, -1.893, -0.026)
C8: at (1.536, -1.783, -0.894)
O9: at (2.633, -1.255, -0.175)
O10: at (-0.772, 0.228, -0.512)
H11: at (-2.733, 4.009, -1.926)
H12: at (-0.800, 2.195, 2.101)
H13: at (0.319, -0.281, 2.523)
H14: at (-0.507, -2.388, -0.593)
H15: at (0.511, -2.501, 0.849)
H16: at (1.842, -2.773, -1.224)
H17: at (1.317, -1.179, -1.779)
H18: at (2.374, -0.394, 0.166)

Bonds of each atom but hydrogen, with their lengths:
C1: C2 1.207, H11 1.061
C2: C1 1.207, C3 1.411
C3: C2 1.411, C4 1.362, O10 1.369
C4: C3 1.362, C5 1.428, H12 1.075
C5: C4 1.428, C6 1.360, H13 1.076
C6: C5 1.360, C7 1.483, O10 1.362
C7: C6 1.483, C8 1.527, H14 1.092, H15 1.089
C8: C7 1.527, O9 1.414, H16 1.087, H17 1.094
O9: C8 1.414, H18 0.962
O10: C3 1.369, C6 1.362

Angles: C1–C2–C3 179°, C2–C3–C4 132°, C2–C3–O10 118°, C4–C3–O10 110°, C3–C4–C5 106°, C4–C5–C6 107°, C5–C6–C7 133°, C5–C6–O10 110°, C7–C6–O10 116°, C6–C7–C8 112°, C7–C8–O9 112°, C3–O10–C6 107°

ClC[C@@H]1[C@H]2[C@H](c3ccco3)[C@@H]12

Cl1: at (0.109, 2.077, -4.086)
C2: at (-1.067, 1.524, -2.855)
C3: at (-0.489, 1.617, -1.478)
C4: at (0.400, 0.511, -1.025)
C5: at (0.202, 0.655, 0.452)
C6: at (0.451, -0.506, 1.314)
C7: at (0.965, -0.623, 2.565)
C8: at (0.965, -2.023, 2.871)
C9: at (0.452, -2.643, 1.783)
O10: at (0.132, -1.735, 0.820)
C11: at (-0.979, 0.625, -0.470)
H12: at (-1.321, 0.496, -3.103)
H13: at (-1.944, 2.152, -2.969)
H14: at (-0.266, 2.628, -1.144)
H15: at (0.848, -0.294, -1.580)
H16: at (0.468, 1.600, 0.919)
H17: at (1.302, 0.187, 3.188)
H18: at (1.300, -2.498, 3.775)
H19: at (0.259, -3.670, 1.540)
H20: at (-1.788, -0.082, -0.515)

Bonds of each atom but hydrogen, with their lengths:
Cl1: C2 1.790
C2: Cl1 1.790, C3 1.496, H12 1.088, H13 1.085
C3: C2 1.496, C4 1.490, C11 1.497, H14 1.088
C4: C3 1.490, C5 1.497, C11 1.491, H15 1.076
C5: C4 1.497, C6 1.467, C11 1.499, H16 1.087
C6: C5 1.467, C7 1.358, O10 1.362
C7: C6 1.358, C8 1.433, H17 1.076
C8: C7 1.433, C9 1.353, H18 1.075
C9: C8 1.353, O10 1.362, H19 1.073
O10: C6 1.362, C9 1.362
C11: C3 1.497, C4 1.491, C5 1.499, H20 1.075

Angles: Cl1–C2–C3 111°, C2–C3–C4 118°, C2–C3–C11 117°, C4–C3–C11 60°, C3–C4–C5 99°, C3–C4–C11 60°, C5–C4–C11 60°, C4–C5–C6 119°, C4–C5–C11 60°, C6–C5–C11 119°, C5–C6–C7 132°, C5–C6–O10 117°, C7–C6–O10 110°, C6–C7–C8 106°, C7–C8–C9 106°, C8–C9–O10 111°, C6–O10–C9 107°, C3–C11–C4 60°, C3–C11–C5 98°, C4–C11–C5 60°

OCSCB(O)O

O1: at (-1.135, 1.795, 0.165)
C2: at (-0.508, 1.321, 1.352)
S3: at (1.139, 0.649, 1.127)
C4: at (0.780, -0.990, 0.431)
B5: at (0.308, -1.057, -1.082)
O6: at (-0.581, -0.215, -1.657)
O7: at (0.823, -2.079, -1.824)
H8: at (-0.587, 2.503, -0.187)
H9: at (-1.169, 0.555, 1.752)
H10: at (-0.407, 2.125, 2.079)
H11: at (0.053, -1.476, 1.086)
H12: at (1.709, -1.549, 0.544)
H13: at (-0.887, 0.495, -1.072)
H14: at (0.463, -2.077, -2.713)

Bonds of each atom but hydrogen, with their lengths:
O1: C2 1.424, H8 0.962
C2: O1 1.424, S3 1.793, H9 1.088, H10 1.089
S3: C2 1.793, C4 1.816
C4: S3 1.816, B5 1.586, H11 1.093, H12 1.090
B5: C4 1.586, O6 1.353, O7 1.364
O6: B5 1.353, H13 0.970
O7: B5 1.364, H14 0.959

Angles: O1–C2–S3 115°, C2–S3–C4 102°, S3–C4–B5 118°, C4–B5–O6 125°, C4–B5–O7 116°, O6–B5–O7 119°

COC[C@H](CC1CCC1)C(=O)O

C1: at (0.997, 4.188, 1.073)
O2: at (1.027, 3.038, 0.259)
C3: at (0.009, 2.129, 0.608)
C4: at (0.193, 0.868, -0.212)
C5: at (-0.926, -0.133, 0.084)
C6: at (-0.863, -1.393, -0.754)
C7: at (0.184, -2.489, -0.431)
C8: at (-0.887, -3.545, -0.777)
C9: at (-1.960, -2.460, -0.542)
C10: at (1.534, 0.271, 0.141)
O11: at (1.867, -0.049, 1.253)
O12: at (2.335, 0.114, -0.930)
H13: at (1.145, 3.927, 2.124)
H14: at (0.043, 4.717, 0.973)
H15: at (1.801, 4.838, 0.745)
H16: at (-0.978, 2.562, 0.406)
H17: at (0.069, 1.881, 1.674)
H18: at (0.195, 1.127, -1.271)
H19: at (-0.890, -0.400, 1.143)
H20: at (-1.883, 0.366, -0.093)
H21: at (-0.805, -1.135, -1.815)
H22: at (0.415, -2.492, 0.634)
H23: at (1.113, -2.494, -0.998)
H24: at (-0.836, -3.826, -1.828)
H25: at (-0.930, -4.444, -0.169)
H26: at (-2.829, -2.438, -1.196)
H27: at (-2.293, -2.459, 0.497)
H28: at (3.158, -0.267, -0.595)

Bonds of each atom but hydrogen, with their lengths:
C1: O2 1.409, H13 1.093, H14 1.095, H15 1.085
O2: C1 1.409, C3 1.409
C3: O2 1.409, C4 1.515, H16 1.097, H17 1.096
C4: C3 1.515, C5 1.530, C10 1.510, H18 1.090
C5: C4 1.530, C6 1.515, H19 1.093, H20 1.094
C6: C5 1.515, C7 1.550, C9 1.545, H21 1.093
C7: C6 1.550, C8 1.543, H22 1.090, H23 1.088
C8: C7 1.543, C9 1.544, H24 1.089, H25 1.086
C9: C6 1.545, C8 1.544, H26 1.088, H27 1.091
C10: C4 1.510, O11 1.204, O12 1.347
O11: C10 1.204
O12: C10 1.347, H28 0.967

Angles: C1–O2–C3 112°, O2–C3–C4 108°, C3–C4–C5 111°, C3–C4–C10 108°, C5–C4–C10 110°, C4–C5–C6 114°, C5–C6–C7 120°, C5–C6–C9 118°, C7–C6–C9 88°, C6–C7–C8 88°, C7–C8–C9 88°, C6–C9–C8 88°, C4–C10–O11 125°, C4–C10–O12 113°, O11–C10–O12 123°